Bond dissociation enthalpies of CC(C)(C)c1csnn1 (computed, isolated molecules, 298.15 K, ±0.5 kcal/mol):

bond	radicals formed	bond dissociation enthalpy (kcal/mol)
C-H	CC(C)(C)c1[c]snn1 + [H]	118.3
C-C	C[C](C)C + [c]1csnn1	106.2
C-H	[CH2]C(C)(C)c1csnn1 + [H]	102.8
C-C	[CH3] + C[C](C)c1csnn1	77.6